Conformers (computed, isolated molecules, atoms numbered as in the SMILES, hydrogens last, from a machine-learned potential, ±0.1 kcal/mol)

C[Si](C)(C)CCOC(F)(F)F:

conformer	shape	relative energy (kcal/mol)
1	C1-Si2-C5-C6 60°; Si2-C5-C6-O7 180°; C5-C6-O7-C8 -180°; C6-O7-C8-F9 -180°	0.00
2	C1-Si2-C5-C6 158°; Si2-C5-C6-O7 57°; C5-C6-O7-C8 -175°; C6-O7-C8-F9 -58°	0.09
3	C1-Si2-C5-C6 -179°; Si2-C5-C6-O7 -178°; C5-C6-O7-C8 -102°; C6-O7-C8-F9 -64°	0.81
4	C1-Si2-C5-C6 -42°; Si2-C5-C6-O7 -48°; C5-C6-O7-C8 -95°; C6-O7-C8-F9 -65°	0.83

C[Si](C)(C)CCc1ccc(F)cc1:

conformer	shape	relative energy (kcal/mol)
1	C1-Si2-C5-C6 -166°; Si2-C5-C6-C7 -60°; C5-C6-C7-C8 -63°	0.00
2	C1-Si2-C5-C6 -60°; Si2-C5-C6-C7 -180°; C5-C6-C7-C8 -89°	0.32

C[Si](C)(C)CCc1ccccc1:

conformer	shape	relative energy (kcal/mol)
1	C1-Si2-C5-C6 166°; Si2-C5-C6-C7 60°; C5-C6-C7-C8 -115°	0.00
2	C1-Si2-C5-C6 180°; Si2-C5-C6-C7 180°; C5-C6-C7-C8 -89°	0.39

Cc1ccc(CCC(C)C)cc1:

conformer	shape	relative energy (kcal/mol)
1	C4-C5-C6-C7 -108°; C5-C6-C7-C8 60°; C6-C7-C8-C9 63°	0.00
2	C4-C5-C6-C7 -92°; C5-C6-C7-C8 175°; C6-C7-C8-C9 62°	0.25
3	C4-C5-C6-C7 86°; C5-C6-C7-C8 -177°; C6-C7-C8-C9 173°	0.26
4	C4-C5-C6-C7 89°; C5-C6-C7-C8 -180°; C6-C7-C8-C9 62°	0.99
5	C4-C5-C6-C7 -56°; C5-C6-C7-C8 -77°; C6-C7-C8-C9 68°	1.68

Cc1ccc(CCCC#N)cc1:

conformer	shape	relative energy (kcal/mol)
1	C4-C5-C6-C7 -104°; C5-C6-C7-C8 59°; C6-C7-C8-C9 59°	0.00
2	C4-C5-C6-C7 -107°; C5-C6-C7-C8 61°; C6-C7-C8-C9 179°	0.96
3	C4-C5-C6-C7 -70°; C5-C6-C7-C8 -61°; C6-C7-C8-C9 -179°	0.97
4	C4-C5-C6-C7 90°; C5-C6-C7-C8 180°; C6-C7-C8-C9 63°	1.11
5	C4-C5-C6-C7 -89°; C5-C6-C7-C8 -180°; C6-C7-C8-C9 -179°	1.53

Cc1ccc(CCCF)cc1:

conformer	shape	relative energy (kcal/mol)
1	C4-C5-C6-C7 78°; C5-C6-C7-C8 62°; C6-C7-C8-F9 61°	0.00
2	C4-C5-C6-C7 -91°; C5-C6-C7-C8 179°; C6-C7-C8-F9 62°	0.62
3	C4-C5-C6-C7 -71°; C5-C6-C7-C8 -62°; C6-C7-C8-F9 -178°	0.98
4	C4-C5-C6-C7 -76°; C5-C6-C7-C8 -75°; C6-C7-C8-F9 67°	2.81